# Enthalpies of isomers, calculated (isolated molecules, 298.15 K, ±0.5 kcal/mol)

## C11H15OPS

| isomer | ΔH relative to the lowest isomer listed (kcal/mol) |
| --- | --- |
| CP(C)[C@H]1CC[C@@H](c2cccs2)C1=O | 0.0 |
| CP(C)CC(=S)OCc1ccccc1 | 4.9 |
| COc1ccc(C(=S)CP(C)C)cc1 | 14.5 |
| C=C(CO/C=C/P(C)C)c1cccs1 | 35.4 |
| C=CO[C@H](/C=C/c1cccs1)P(C)C | 35.8 |

## C5H7N3O

| isomer | ΔH relative to the lowest isomer listed (kcal/mol) |
| --- | --- |
| Cn1ccc(C(N)=O)n1 | 0.0 |
| CCOc1ncncn1 | 5.1 |
| C1COc2n[nH]nc2C1 | 29.5 |
| Nc1ccc(NO)cn1 | 36.7 |
| Cc1[nH]ncc1/C=N/O | 46.9 |